Bond dissociation enthalpy by substituent (calculated, isolated molecules, 298.15 K, ±2 kJ/mol)

substituent,molecule,product,bond dissociation enthalpy (kJ/mol)
formyl,O=Cc1nc2ccc(S)cc2[nH]1,O=Cc1nc2c[c]c(S)cc2[nH]1 + [H],474
benzyl,Sc1ccc2nc(Cc3ccccc3)[nH]c2c1,Sc1[c]cc2nc(Cc3ccccc3)[nH]c2c1 + [H],473
dimethylamino,CN(C)c1nc2ccc(S)cc2[nH]1,CN(C)c1nc2c[c]c(S)cc2[nH]1 + [H],474
isopropyl,CC(C)c1nc2ccc(S)cc2[nH]1,CC(C)c1nc2c[c]c(S)cc2[nH]1 + [H],473
vinyl,C=Cc1nc2ccc(S)cc2[nH]1,C=Cc1nc2c[c]c(S)cc2[nH]1 + [H],474

substituent,molecule,product,bond dissociation enthalpy (kJ/mol)
methoxy,COCNC(=O)NCOC(C)=O,COCN[C]=O + CC(=O)OC[NH],408
hydroxy,CC(=O)OCNC(=O)NCO,CC(=O)OC[NH] + O=[C]NCO,416
acetamido,CC(=O)NCNC(=O)NCOC(C)=O,CC(=O)NCN[C]=O + CC(=O)OC[NH],414
dimethylamino,CC(=O)OCNC(=O)NCN(C)C,CC(=O)OC[NH] + CN(C)CN[C]=O,399
carbamoyl,CC(=O)OCNC(=O)NCC(N)=O,CC(=O)OC[NH] + NC(=O)CN[C]=O,412

substituent,molecule,product,bond dissociation enthalpy (kJ/mol)
methyl,CCCC(=O)CC,C[CH]C(=O)CCC + [H],383
fluoro,CCCC(=O)CF,CCCC(=O)[CH]F + [H],381
isopropyl,CCCC(=O)CC(C)C,CCCC(=O)[CH]C(C)C + [H],387
4-cyanophenyl,CCCC(=O)Cc1ccc(C#N)cc1,CCCC(=O)[CH]c1ccc(C#N)cc1 + [H],353
carboxy,CCCC(=O)CC(=O)O,CCCC(=O)[CH]C(=O)O + [H],382